# Conformers, calculated (gas phase, atoms numbered as in the SMILES, hydrogens last, ±0.004 eV)

## N#C[C@@](O)(c1ncns1)[C@@H]1N[C@@H]1C(=O)Nc1nccnn1

conformer	shape	relative energy (eV)
1	C2-C3-O4-H22 -62°; C2-C3-C5-N6 65°; C2-C3-C10-N11 130°; N11-C12-C13-O14 -7°; C12-C13-N15-C16 19°; hydrogen bond O4-H···O14 1.80 Å	0.000
2	C2-C3-O4-H22 -60°; C2-C3-C5-N6 65°; C2-C3-C10-N11 131°; N11-C12-C13-O14 -19°; C12-C13-N15-C16 172°; hydrogen bond O4-H···O14 1.75 Å	0.133
3	C2-C3-O4-H22 103°; C2-C3-C5-N6 -107°; C2-C3-C10-N11 160°; N11-C12-C13-O14 26°; C12-C13-N15-C16 6°; hydrogen bond O4-H···N6 2.05 Å	0.162
4	C2-C3-O4-H22 125°; C2-C3-C5-N6 -130°; C2-C3-C10-N11 162°; N11-C12-C13-O14 27°; C12-C13-N15-C16 6°; hydrogen bond O4-H···N6 2.02 Å	0.165

## N#C[C@@](O)(c1ncns1)[C@@H]1N[C@H]1C(=O)Nc1nccnn1

conformer	shape	relative energy (eV)
1	C2-C3-O4-H22 -146°; C2-C3-C5-N6 68°; C2-C3-C10-N11 141°; N11-C12-C13-O14 3°; C12-C13-N15-C16 -21°; hydrogen bond O4-H···N11 1.95 Å; hydrogen bond N11-H···O14 2.20 Å	0.000
2	C2-C3-O4-H22 -57°; C2-C3-C5-N6 62°; C2-C3-C10-N11 -177°; N11-C12-C13-O14 -9°; C12-C13-N15-C16 -16°; hydrogen bond O4-H···N21 2.20 Å	0.161
3	C2-C3-O4-H22 -144°; C2-C3-C5-N6 67°; C2-C3-C10-N11 139°; N11-C12-C13-O14 14°; C12-C13-N15-C16 -177°; hydrogen bond O4-H···N11 1.97 Å; hydrogen bond N11-H···O14 2.26 Å	0.245

## CC(=O)Nc1cc(S(=O)(=O)[C@@H]2C[C@@H]2N)ccn1

conformer	shape	relative energy (eV)
1	C1-C2-N4-C5 178°; C2-N4-C5-C6 19°; C6-C7-S8-O9 173°; C7-S8-C11-C12 154°; C12-C13-N14-H27 -163°; hydrogen bond N14-H···O10 2.26 Å	0.000
2	C1-C2-N4-C5 -180°; C2-N4-C5-C6 -8°; C6-C7-S8-O9 -173°; C7-S8-C11-C12 -90°; C12-C13-N14-H27 -154°; hydrogen bond N14-H···O10 2.27 Å	0.061
3	C1-C2-N4-C5 -180°; C2-N4-C5-C6 9°; C6-C7-S8-O9 39°; C7-S8-C11-C12 -88°; C12-C13-N14-H27 -155°; hydrogen bond N14-H···O10 2.25 Å	0.074
4	C1-C2-N4-C5 -178°; C2-N4-C5-C6 -9°; C6-C7-S8-O9 -158°; C7-S8-C11-C12 154°; C12-C13-N14-H27 -31°; hydrogen bond N14-H···O9 2.13 Å	0.089
5	C1-C2-N4-C5 179°; C2-N4-C5-C6 -3°; C6-C7-S8-O9 23°; C7-S8-C11-C12 151°; C12-C13-N14-H27 88°; hydrogen bond N14-H···O9 2.18 Å	0.100

## N[C@@H]1CC[C@@H](CCO)C1

conformer	shape	relative energy (eV)
1	H10-N1-C2-C3 -60°; C4-C5-C6-C7 -175°; C5-C6-C7-O8 62°; C6-C7-O8-H22 -179°	0.000
2	H10-N1-C2-C3 -60°; C4-C5-C6-C7 -60°; C5-C6-C7-O8 -61°; C6-C7-O8-H22 -179°	0.002
3	H10-N1-C2-C3 56°; C4-C5-C6-C7 -64°; C5-C6-C7-O8 -62°; C6-C7-O8-H22 -180°	0.013
4	H10-N1-C2-C3 -65°; C4-C5-C6-C7 -63°; C5-C6-C7-O8 -179°; C6-C7-O8-H22 -179°	0.015
5	H10-N1-C2-C3 65°; C4-C5-C6-C7 -173°; C5-C6-C7-O8 178°; C6-C7-O8-H22 59°	0.029

## C[S@@](=O)c1cccc(CCc2ccccc2)c1

conformer	shape	relative energy (eV)
1	C1-S2-C4-C5 -106°; C7-C8-C9-C10 84°; C8-C9-C10-C11 61°; C9-C10-C11-C12 77°	0.000
2	C1-S2-C4-C5 -103°; C7-C8-C9-C10 -85°; C8-C9-C10-C11 -63°; C9-C10-C11-C12 93°	0.048
3	C1-S2-C4-C5 81°; C7-C8-C9-C10 93°; C8-C9-C10-C11 -63°; C9-C10-C11-C12 95°	0.050
4	C1-S2-C4-C5 78°; C7-C8-C9-C10 -91°; C8-C9-C10-C11 63°; C9-C10-C11-C12 79°	0.056

## CN[C@@]12C[C@@H](Br)C[C@@H](Cl)[C@@H]1CCC[C@H](Cl)[C@H]2C(=O)O

conformer	shape	relative energy (eV)
1	C1-N2-C3-C4 -175°; C14-C16-C17-O18 -84°; C16-C17-O19-H39 10°; N2 on C3 axial; C16 on C3 equatorial; Br6 on C5 axial; Cl9 on C8 axial; C11 on C10 axial; hydrogen bond O19-H···N2 1.68 Å	0.000
2	C1-N2-C3-C4 171°; C14-C16-C17-O18 73°; C16-C17-O19-H39 179°	0.007
3	C1-N2-C3-C4 52°; C14-C16-C17-O18 -3°; C16-C17-O19-H39 -7°; N2 on C3 axial; C16 on C3 equatorial; Br6 on C5 axial; Cl9 on C8 axial; C11 on C10 axial; hydrogen bond O19-H···N2 1.66 Å	0.021
4	C1-N2-C3-C4 48°; C14-C16-C17-O18 43°; C16-C17-O19-H39 179°	0.048
5	C1-N2-C3-C4 172°; C14-C16-C17-O18 -115°; C16-C17-O19-H39 -177°	0.060